Effects of one substituent (calculated, isolated molecules, 298.15 K, ±2 kJ/mol):

Bond dissociation enthalpy:

| substituent | molecule | product | bond dissociation enthalpy (kJ/mol) |
| --- | --- | --- | --- |
| bromo | O=C1CC(Br)CCN1 | O=C1[CH]C(Br)CCN1 + [H] | 387.1 |
| methylthio | CSC1CCNC(=O)C1 | CSC1[CH]C(=O)NCC1 + [H] | 390.7 |
| tert-butyl | CC(C)(C)C1CCNC(=O)C1 | CC(C)(C)C1[CH]C(=O)NCC1 + [H] | 391.1 |
| acetyl | CC(=O)C1CCNC(=O)C1 | CC(=O)C1[CH]C(=O)NCC1 + [H] | 392.2 |
| H | O=C1CCCCN1 | O=C1[CH]CCCN1 + [H] | 392.2 |
| carbamoyl | NC(=O)C1CCNC(=O)C1 | NC(=O)C1[CH]C(=O)NCC1 + [H] | 392.6 |
| methyl | CC1CCNC(=O)C1 | CC1[CH]C(=O)NCC1 + [H] | 394.5 |
| aminomethyl | NCC1CCNC(=O)C1 | NCC1[CH]C(=O)NCC1 + [H] | 394.6 |
| vinyl | C=CC1CCNC(=O)C1 | C=CC1[CH]C(=O)NCC1 + [H] | 394.8 |
| chloro | O=C1CC(Cl)CCN1 | O=C1[CH]C(Cl)CCN1 + [H] | 394.9 |
| phenyl | O=C1CC(c2ccccc2)CCN1 | O=C1[CH]C(c2ccccc2)CCN1 + [H] | 395.6 |
| dimethylamino | CN(C)C1CCNC(=O)C1 | CN(C)C1[CH]C(=O)NCC1 + [H] | 396.1 |
| hydroxymethyl | O=C1CC(CO)CCN1 | O=C1[CH]C(CO)CCN1 + [H] | 396.6 |
| amino | NC1CCNC(=O)C1 | NC1[CH]C(=O)NCC1 + [H] | 396.9 |
| benzyl | O=C1CC(Cc2ccccc2)CCN1 | O=C1[CH]C(Cc2ccccc2)CCN1 + [H] | 398.1 |
| ethynyl | C#CC1CCNC(=O)C1 | C#CC1[CH]C(=O)NCC1 + [H] | 398.9 |
| trifluoromethyl | O=C1CC(C(F)(F)F)CCN1 | O=C1[CH]C(C(F)(F)F)CCN1 + [H] | 399.3 |
| methoxy | COC1CCNC(=O)C1 | COC1[CH]C(=O)NCC1 + [H] | 400.5 |
| hydroxy | O=C1CC(O)CCN1 | O=C1[CH]C(O)CCN1 + [H] | 400.8 |
| nitro | O=C1CC([N+](=O)[O-])CCN1 | O=C1[CH]C([N+](=O)[O-])CCN1 + [H] | 403.0 |

| substituent | molecule | product | bond dissociation enthalpy (kJ/mol) |
| --- | --- | --- | --- |
| acetamido | COOCC(=O)NCNC(C)=O | COOCC([NH])=O + [CH2]NC(C)=O | 405.2 |
| carbamoyl | COOCC(=O)NCC(N)=O | COOCC([NH])=O + [CH2]C(N)=O | 409.2 |
| H | CNC(=O)COOC | [CH3] + COOCC([NH])=O | 411.4 |
| methoxy | COCNC(=O)COOC | [CH2]OC + COOCC([NH])=O | 417.8 |
| nitro | COOCC(=O)NC[N+](=O)[O-] | COOCC([NH])=O + [CH2][N+](=O)[O-] | 419.0 |
| isopropyl | COOCC(=O)NCC(C)C | COOCC([NH])=O + [CH2]C(C)C | 420.7 |
| trifluoromethyl | COOCC(=O)NCC(F)(F)F | COOCC([NH])=O + [CH2]C(F)(F)F | 421.0 |
| aminomethyl | COOCC(=O)NCCN | COOCC([NH])=O + [CH2]CN | 424.0 |

Deprotonation enthalpy:

| substituent | molecule | product | deprotonation enthalpy (kJ/mol) |
| --- | --- | --- | --- |
| 4-pyridyl | Cc1ccc(NC(=O)Nc2ccncc2)cc1 | Cc1ccc([N-]C(=O)Nc2ccncc2)cc1 | 1401.7 |
| phenyl | Cc1ccc(NC(=O)Nc2ccccc2)cc1 | Cc1ccc([N-]C(=O)Nc2ccccc2)cc1 | 1423.5 |
| chloro | Cc1ccc(NC(=O)NCl)cc1 | Cc1ccc([N-]C(=O)NCl)cc1 | 1425.6 |
| ethynyl | C#CNC(=O)Nc1ccc(C)cc1 | C#CNC(=O)[N-]c1ccc(C)cc1 | 1434.3 |
| 4-aminophenyl | Cc1ccc(NC(=O)Nc2ccc(N)cc2)cc1 | Cc1ccc([N-]C(=O)Nc2ccc(N)cc2)cc1 | 1437.3 |
| aminomethyl | Cc1ccc(NC(=O)NCN)cc1 | Cc1ccc([N-]C(=O)NCN)cc1 | 1446.2 |
| H | Cc1ccc(NC(N)=O)cc1 | Cc1ccc([N-]C(N)=O)cc1 | 1456.8 |